Bond dissociation enthalpy by substituent, computed (gas phase, 298.15 K, machine-learned potential, ±2 kJ/mol)

substituent	molecule	product	bond dissociation enthalpy (kJ/mol)
dimethylamino	CN(C)c1ccc([N+](=O)[O-])cc1	CN(C)c1c[c]c([N+](=O)[O-])cc1 + [H]	481
benzyl	O=[N+]([O-])c1ccc(Cc2ccccc2)cc1	O=[N+]([O-])c1[c]cc(Cc2ccccc2)cc1 + [H]	482
methoxy	COc1ccc([N+](=O)[O-])cc1	COc1c[c]c([N+](=O)[O-])cc1 + [H]	482
ethynyl	(4-nitrophenyl)acetylene, C#Cc1ccc([N+](=O)[O-])cc1	C#Cc1c[c]c([N+](=O)[O-])cc1 + [H]	484
nitro	O=[N+]([O-])c1ccc([N+](=O)[O-])cc1	O=[N+]([O-])c1[c]cc([N+](=O)[O-])cc1 + [H]	487